# Geometry, calculated (gas phase, Å, at the energy minimum)

## O=C(c1ccnnc1)c1cccc2cc(S)nnc12, C13H8N4OS

Rotational constants (GHz): 0.497, 0.261, 0.192

27
C13H8N4OS
C 0.028 1.535 -1.702
C 0.635 0.502 1.070
H 3.527 -0.530 2.506
C 2.140 -1.832 1.558
C 1.825 0.562 1.748
N -1.579 -1.916 -0.374
H -2.664 4.010 -2.356
H 2.718 -2.728 1.737
N -1.075 -0.791 0.036
O -0.321 2.553 1.726
C 0.896 -1.933 0.881
C -1.554 3.030 -0.782
H -2.728 -3.870 -1.260
C -0.125 1.769 0.821
C 2.585 -0.610 1.984
C 0.143 -0.762 0.638
N -1.288 2.736 -3.152
C -0.888 -3.076 -0.192
C 0.337 -3.135 0.434
H 0.849 -4.077 0.578
S -1.658 -4.529 -0.800
C -0.565 2.094 -0.568
H 2.184 1.520 2.097
N -0.312 1.852 -2.948
C -1.885 3.303 -2.106
H -2.047 3.517 0.046
H 0.822 0.806 -1.619

## O=C(c1ccnnc1)c1nnnc2c1CCCO2, C11H9N5O2

Rotational constants (GHz): 1.069, 0.241, 0.209

27
C11H9N5O2
H 2.275 -1.271 -0.703
N -1.230 4.510 2.350
H -2.205 1.711 0.749
N 0.059 4.230 2.563
C 0.172 -1.204 -0.394
H 0.748 -3.954 -2.926
C 1.380 -1.006 -1.266
H 1.603 2.913 2.319
C -0.202 2.109 1.453
H 2.189 -1.917 -3.052
C -0.284 -0.336 0.587
C -1.992 3.627 1.715
N -1.778 -2.497 0.143
N -1.403 -0.546 1.294
O -0.424 -3.293 -1.436
H -3.022 3.925 1.583
C 0.553 3.079 2.125
H 0.486 -1.487 -3.176
N -2.132 -1.618 1.056
H 1.593 -3.696 -1.390
H 1.486 0.045 -1.524
C -1.535 2.396 1.245
C -0.657 -2.318 -0.557
C 1.249 -1.882 -2.504
O 1.712 0.869 0.867
C 0.501 0.888 0.965
C 0.859 -3.280 -2.083

## O=C(c1ccnnn1)[C@H]1COCN1, C7H8N4O2

Rotational constants (GHz): 2.113, 0.476, 0.418

21
C7H8N4O2
N 1.578 -1.623 -1.051
N -3.148 2.350 0.571
N -2.056 2.488 -0.159
H -4.316 1.152 1.750
C 0.770 -0.438 -0.796
C 1.737 0.554 -0.062
H 3.572 -2.007 -0.485
H 0.412 0.021 -1.717
C -1.440 0.314 0.278
N -1.204 1.487 -0.312
C -3.404 1.181 1.172
H 1.331 0.970 0.856
H 3.338 -0.704 -1.688
H 2.003 1.370 -0.737
H -2.738 -0.857 1.533
C -2.560 0.096 1.059
O 2.861 -0.236 0.261
C 2.932 -1.187 -0.794
O -0.567 -1.840 0.614
C -0.417 -0.770 0.068
H 1.317 -2.321 -0.363